## Electron affinities of radicals, computed (gas phase, 298.15 K, machine-learned potential, ±2 kJ/mol)

radical,anion,electron affinity (kJ/mol)
Cc1nn[nH]c1C[NH],Cc1nn[nH]c1C[NH-],161.4
[O]CC1COC(c2ccccc2)C1,[O-]CC1COC(c2ccccc2)C1,219.3
O=C([CH]CCO)CC1CCC1,O=C([CH-]CCO)CC1CCC1,221.1
O=C([CH]C1CCC1)CCCO,O=C([CH-]C1CCC1)CCCO,223.3
[O]CCCC(=O)CC1CCC1,O=C(CCC[O-])CC1CCC1,223.4
CC1=C(CN)[N]N=N1,Cc1nn[n-]c1CN,310.7